Computed enthalpies of homolysis (gas phase, 298.15 K, some bonds left out, ±0.6 kcal/mol):

COC(=O)C(N)C(=O)NCSC

bond: radicals formed; enthalpy of homolysis (kcal/mol)
C-S: [CH2]NC(=O)C(N)C(=O)OC + C[S]; 67.5
C-C: COC(=O)[CH]N + CSCN[C]=O; 69.7
C-H: COC(=O)[C](N)C(=O)NCSC + hydrogen atom ([H]); 71.6
C-S: COC(=O)C(N)C(=O)NC[S] + methyl radical ([CH3]); 75.7
C-C: CO[C]=O + CSCNC(=O)[CH]N; 75.7
C-N: COC(=O)[CH]C(=O)NCSC + amino radical ([NH2]); 79.4
C-H: COC(=O)C(N)C(=O)N[CH]SC + hydrogen atom ([H]); 91.7
C-N: COC(=O)C(N)C([NH])=O + [CH2]SC; 92.9
C-H: [CH2]SCNC(=O)C(N)C(=O)OC + hydrogen atom ([H]); 95.8
C-N: COC(=O)C(N)[C]=O + CSC[NH]; 100.1
C-H: [CH2]OC(=O)C(N)C(=O)NCSC + hydrogen atom ([H]); 100.1
C-O: methoxy radical (C[O]) + CSCNC(=O)C(N)[C]=O; 101.8
N-H: COC(=O)C([NH])C(=O)NCSC + hydrogen atom ([H]); 102.3
N-H: COC(=O)C(N)C(=O)[N]CSC + hydrogen atom ([H]); 109.6

CC(C)C1CCC(C(C)(C)C)CC1

C-C: CC(C)C1CC[CH]CC1 + tert-butyl radical (C[C](C)C); 83.3
C-C: C[C](C)C1CCC(C(C)C)CC1 + methyl radical ([CH3]); 85.6
C-C: isopropyl radical (C[CH]C) + CC(C)(C)C1CC[CH]CC1; 85.7
C-C: methyl radical ([CH3]) + C[CH]C1CCC(C(C)(C)C)CC1; 87.0
C-H: C[C](C)C1CCC(C(C)(C)C)CC1 + hydrogen atom ([H]); 96.4
C-H: CC(C)[C]1CCC(C(C)(C)C)CC1 + hydrogen atom ([H]); 97.0
C-H: CC(C)C1CC[C](C(C)(C)C)CC1 + hydrogen atom ([H]); 97.5
C-H: CC(C)C1C[CH]C(C(C)(C)C)CC1 + hydrogen atom ([H]); 98.1
C-H: CC(C)C1[CH]CC(C(C)(C)C)CC1 + hydrogen atom ([H]); 98.5
C-H: [CH2]C(C)C1CCC(C(C)(C)C)CC1 + hydrogen atom ([H]); 101.3
C-H: [CH2]C(C)(C)C1CCC(C(C)C)CC1 + hydrogen atom ([H]); 101.7

C=CN1CCC(Cc2ccccc2)CC1

C-C: C=CN1CC[CH]CC1 + benzyl radical ([CH2]c1ccccc1); 78.0
C-H: C=CN1CCC([CH]c2ccccc2)CC1 + hydrogen atom ([H]); 91.5
C-H: C=CN1[CH]CC(Cc2ccccc2)CC1 + hydrogen atom ([H]); 95.1
C-N: vinyl radical ([CH]=C) + c1ccc(CC2CC[N]CC2)cc1; 97.2
C-H: C=CN1CC[C](Cc2ccccc2)CC1 + hydrogen atom ([H]); 98.1
C-H: C=CN1C[CH]C(Cc2ccccc2)CC1 + hydrogen atom ([H]); 100.2
C-C: [CH2]C1CCN(C=C)CC1 + phenyl radical ([c]1ccccc1); 103.8
C-H: C=[C]N1CCC(Cc2ccccc2)CC1 + hydrogen atom ([H]); 106.9
C-H: [CH]=CN1CCC(Cc2ccccc2)CC1 + hydrogen atom ([H]); 112.2
C-H: C=CN1CCC(Cc2[c]cccc2)CC1 + hydrogen atom ([H]); 112.4
C-H: C=CN1CCC(Cc2c[c]ccc2)CC1 + hydrogen atom ([H]); 112.4
C-H: C=CN1CCC(Cc2cc[c]cc2)CC1 + hydrogen atom ([H]); 112.9

CC(=O)C1CC(C(C)C)CO1

C-C: acetyl radical (C[C]=O) + CC(C)C1C[CH]OC1; 78.2
C-H: CC(=O)[C]1CC(C(C)C)CO1 + hydrogen atom ([H]); 79.8
C-C: methyl radical ([CH3]) + CC(C)C1COC([C]=O)C1; 85.1
C-C: CC(=O)C1C[CH]CO1 + isopropyl radical (C[CH]C); 86.5
C-C: C[CH]C1COC(C(C)=O)C1 + methyl radical ([CH3]); 88.4
C-H: CC(=O)C1CC(C(C)C)[CH]O1 + hydrogen atom ([H]); 94.0
C-H: [CH2]C(=O)C1CC(C(C)C)CO1 + hydrogen atom ([H]); 95.9
C-H: CC(=O)C1C[C](C(C)C)CO1 + hydrogen atom ([H]); 97.3
C-H: C[C](C)C1COC(C(C)=O)C1 + hydrogen atom ([H]); 97.6
C-H: CC(=O)C1[CH]C(C(C)C)CO1 + hydrogen atom ([H]); 98.5
C-H: [CH2]C(C)C1COC(C(C)=O)C1 + hydrogen atom ([H]); 102.1

COC(=O)c1ccc2ccccc2n1

C-O: methyl radical ([CH3]) + [O]C(=O)c1ccc2ccccc2n1; 87.5
C-H: [CH2]OC(=O)c1ccc2ccccc2n1 + hydrogen atom ([H]); 99.1
C-C: CO[C]=O + [c]1ccc2ccccc2n1; 99.1
C-O: methoxy radical (C[O]) + O=[C]c1ccc2ccccc2n1; 100.4
C-H: COC(=O)c1c[c]c2ccccc2n1 + hydrogen atom ([H]); 112.7
C-H: COC(=O)c1ccc2cc[c]cc2n1 + hydrogen atom ([H]); 112.9
C-H: COC(=O)c1ccc2[c]cccc2n1 + hydrogen atom ([H]); 113.0
C-H: COC(=O)c1ccc2c[c]ccc2n1 + hydrogen atom ([H]); 113.0
C-H: COC(=O)c1[c]cc2ccccc2n1 + hydrogen atom ([H]); 115.0
C-H: COC(=O)c1ccc2ccc[c]c2n1 + hydrogen atom ([H]); 115.1

CC(=O)n1nnnc1NN

N-N: CC(=O)n1nnnc1[NH] + amino radical ([NH2]); 64.3
N-H: CC(=O)n1nnnc1[N]N + hydrogen atom ([H]); 81.4
C-N: acetyl radical (C[C]=O) + NNC1=NN=N[N]1; 83.5
N-H: CC(=O)n1nnnc1N[NH] + hydrogen atom ([H]); 84.5
C-C: methyl radical ([CH3]) + NNc1nnnn1[C]=O; 96.4
C-H: [CH2]C(=O)n1nnnc1NN + hydrogen atom ([H]); 97.8
C-N: CC(=O)n1[c]nnn1 + [NH]N; 100.2

C[Si](C)(C)C(N)(C#N)CC(F)(F)F

C-C: C[Si](C)(C)[C](N)C#N + [CH2]C(F)(F)F; 69.4
C-Si: C[Si](C)C + N#C[C](N)CC(F)(F)F; 71.8
C-N: C[Si](C)(C)[C](C#N)CC(F)(F)F + amino radical ([NH2]); 72.6
C-Si: methyl radical ([CH3]) + C[Si](C)C(N)(C#N)CC(F)(F)F; 93.7
C-C: [CH2]C(N)(C#N)[Si](C)(C)C + F[C](F)F; 96.3
N-H: C[Si](C)(C)C([NH])(C#N)CC(F)(F)F + hydrogen atom ([H]); 97.7
C-H: C[Si](C)(C)C(N)(C#N)[CH]C(F)(F)F + hydrogen atom ([H]); 100.9
C-H: [CH2][Si](C)(C)C(N)(C#N)CC(F)(F)F + hydrogen atom ([H]); 101.1
C-C: C[Si](C)(C)[C](N)CC(F)(F)F + [C]#N; 104.8
C-F: C[Si](C)(C)C(N)(C#N)C[C](F)F + fluorine atom ([F]); 126.2

CC(=O)c1cccc(CN)c1

C-N: [CH2]c1cccc(C(C)=O)c1 + amino radical ([NH2]); 73.6
C-H: CC(=O)c1cccc([CH]N)c1 + hydrogen atom ([H]); 80.3
C-C: methyl radical ([CH3]) + NCc1cccc([C]=O)c1; 84.8
C-C: CC(=O)c1c[c]ccc1 + [CH2]N; 95.6
C-H: [CH2]C(=O)c1cccc(CN)c1 + hydrogen atom ([H]); 96.7
C-C: acetyl radical (C[C]=O) + NCc1c[c]ccc1; 98.0
N-H: CC(=O)c1cccc(C[NH])c1 + hydrogen atom ([H]); 100.0
C-H: CC(=O)c1[c]c(CN)ccc1 + hydrogen atom ([H]); 111.9
C-H: CC(=O)c1[c]ccc(CN)c1 + hydrogen atom ([H]); 112.0
C-H: CC(=O)c1c[c]cc(CN)c1 + hydrogen atom ([H]); 112.6
C-H: CC(=O)c1cc[c]c(CN)c1 + hydrogen atom ([H]); 112.7